## Effects of one substituent, computed (gas phase, 298.15 K, ±0.6 kcal/mol)

### Bond dissociation enthalpy

| substituent | molecule | product | bond dissociation enthalpy (kcal/mol) |
| --- | --- | --- | --- |
| isopropyl | CC(C)c1cccc(CC(F)(F)F)c1 | CC(C)c1c[c]cc(CC(F)(F)F)c1 + [H] | 112.7 |
| H | FC(F)(F)Cc1ccccc1 | FC(F)(F)Cc1c[c]ccc1 + [H] | 112.9 |
| acetamido | CC(=O)Nc1cccc(CC(F)(F)F)c1 | CC(=O)Nc1c[c]cc(CC(F)(F)F)c1 + [H] | 113.0 |
| 4-methylphenyl | Cc1ccc(-c2cccc(CC(F)(F)F)c2)cc1 | Cc1ccc(-c2c[c]cc(CC(F)(F)F)c2)cc1 + [H] | 112.8 |
| 2-oxopropyl | CC(=O)Cc1cccc(CC(F)(F)F)c1 | CC(=O)Cc1c[c]cc(CC(F)(F)F)c1 + [H] | 113.0 |
| nitrosooxy | O=NOc1cccc(CC(F)(F)F)c1 | O=NOc1c[c]cc(CC(F)(F)F)c1 + [H] | 113.2 |
| carbamoyl | NC(=O)c1cccc(CC(F)(F)F)c1 | NC(=O)c1c[c]cc(CC(F)(F)F)c1 + [H] | 113.1 |
| allyl | C=CCc1cccc(CC(F)(F)F)c1 | C=CCc1c[c]cc(CC(F)(F)F)c1 + [H] | 112.8 |
| phosphonooxy | O=P(O)(O)Oc1cccc(CC(F)(F)F)c1 | O=P(O)(O)Oc1c[c]cc(CC(F)(F)F)c1 + [H] | 113.3 |

| substituent | molecule | product | bond dissociation enthalpy (kcal/mol) |
| --- | --- | --- | --- |
| methyl | CCOC(=O)C(N)C1CC1 | CCOC(=O)[C](N)C1CC1 + [H] | 78.6 |
| bromo | NC(C(=O)OCBr)C1CC1 | N[C](C(=O)OCBr)C1CC1 + [H] | 77.0 |
| methylsulfonyl | CS(=O)(=O)COC(=O)C(N)C1CC1 | CS(=O)(=O)COC(=O)[C](N)C1CC1 + [H] | 77.2 |
| acetamido | CC(=O)NCOC(=O)C(N)C1CC1 | CC(=O)NCOC(=O)[C](N)C1CC1 + [H] | 78.3 |
| isopropyl | CC(C)COC(=O)C(N)C1CC1 | CC(C)COC(=O)[C](N)C1CC1 + [H] | 78.7 |
| ethynyl | C#CCOC(=O)C(N)C1CC1 | C#CCOC(=O)[C](N)C1CC1 + [H] | 77.9 |
| methylthio | CSCOC(=O)C(N)C1CC1 | CSCOC(=O)[C](N)C1CC1 + [H] | 79.0 |
| trifluoromethyl | NC(C(=O)OCC(F)(F)F)C1CC1 | N[C](C(=O)OCC(F)(F)F)C1CC1 + [H] | 77.7 |
| ethyl | CCCOC(=O)C(N)C1CC1 | CCCOC(=O)[C](N)C1CC1 + [H] | 78.7 |
| acetoxy | CC(=O)OCOC(=O)C(N)C1CC1 | CC(=O)OCOC(=O)[C](N)C1CC1 + [H] | 78.9 |
| amino | NCOC(=O)C(N)C1CC1 | NCOC(=O)[C](N)C1CC1 + [H] | 79.3 |
| hydroxymethyl | NC(C(=O)OCCO)C1CC1 | N[C](C(=O)OCCO)C1CC1 + [H] | 79.1 |
| methoxy | COCOC(=O)C(N)C1CC1 | COCOC(=O)[C](N)C1CC1 + [H] | 79.6 |
| methoxycarbonyl | COC(=O)COC(=O)C(N)C1CC1 | COC(=O)COC(=O)[C](N)C1CC1 + [H] | 79.3 |
| cyano | N#CCOC(=O)C(N)C1CC1 | N#CCOC(=O)[C](N)C1CC1 + [H] | 77.3 |
| cyclopropyl | NC(C(=O)OCC1CC1)C1CC1 | N[C](C(=O)OCC1CC1)C1CC1 + [H] | 78.8 |
| tert-butyl | CC(C)(C)COC(=O)C(N)C1CC1 | CC(C)(C)COC(=O)[C](N)C1CC1 + [H] | 78.8 |
| mercapto | NC(C(=O)OCS)C1CC1 | N[C](C(=O)OCS)C1CC1 + [H] | 78.5 |
| chloro | NC(C(=O)OCCl)C1CC1 | N[C](C(=O)OCCl)C1CC1 + [H] | 78.5 |
| carboxy | NC(C(=O)OCC(=O)O)C1CC1 | N[C](C(=O)OCC(=O)O)C1CC1 + [H] | 79.4 |

### Imine formation with methylamine with CN

| substituent | molecule | product | reaction enthalpy (kcal/mol) |
| --- | --- | --- | --- |
| 4-fluorophenyl | O=C(CO)C(O)c1ccc(F)cc1 | CN=C(CO)C(O)c1ccc(F)cc1 + O | -0.2 |
| ethyl | CCC(O)C(=O)CO | CCC(O)C(CO)=NC + O | 1.4 |
| hydroxy | O=C(CO)C(O)O | CN=C(CO)C(O)O + O | -2.9 |
| aminomethyl | NCC(O)C(=O)CO | CN=C(CO)C(O)CN + O | 2.1 |
| ethynyl | C#CC(O)C(=O)CO | C#CC(O)C(CO)=NC + O | -1.0 |
| carbamoyl | NC(=O)C(O)C(=O)CO | CN=C(CO)C(O)C(N)=O + O | -2.9 |
| cyano | N#CC(O)C(=O)CO | CN=C(CO)C(O)C#N + O | -3.6 |
| 4-methylphenyl | Cc1ccc(C(O)C(=O)CO)cc1 | CN=C(CO)C(O)c1ccc(C)cc1 + O | -0.1 |
| hydroxymethyl | O=C(CO)C(O)CO | CN=C(CO)C(O)CO + O | 0.0 |
| 4-pyridyl | O=C(CO)C(O)c1ccncc1 | CN=C(CO)C(O)c1ccncc1 + O | 1.0 |
| fluoro | O=C(CO)C(O)F | CN=C(CO)C(O)F + O | -2.3 |
| methoxymethyl | COCC(O)C(=O)CO | CN=C(CO)C(O)COC + O | -2.1 |
| 4-(trifluoromethyl)phenyl | O=C(CO)C(O)c1ccc(C(F)(F)F)cc1 | CN=C(CO)C(O)c1ccc(C(F)(F)F)cc1 + O | 0.6 |
| phenoxy | O=C(CO)C(O)Oc1ccccc1 | CN=C(CO)C(O)Oc1ccccc1 + O | -2.2 |
| 2-thienyl | O=C(CO)C(O)c1cccs1 | CN=C(CO)C(O)c1cccs1 + O | -1.3 |
| silyl | O=C(CO)C(O)[SiH3] | CN=C(CO)C(O)[SiH3] + O | 2.2 |
| acetamido | CC(=O)NC(O)C(=O)CO | CN=C(CO)C(O)NC(C)=O + O | -2.4 |
| H | O=C(CO)CO | CN=C(CO)CO + O | 1.8 |
| trifluoromethoxy | O=C(CO)C(O)OC(F)(F)F | CN=C(CO)C(O)OC(F)(F)F + O | -1.7 |
| dihydroxyboryl | O=C(CO)C(O)B(O)O | CN=C(CO)C(O)B(O)O + O | -1.3 |